**Reaction thermochemistry, computed (gas phase, 298.15 K, from a machine-learned potential, ±0.03 eV)**

reaction: type | heat of reaction (eV)
CC(=O)OC=C(O)Cc1ccncc1 + [H][H] = CC(=O)OCC(O)Cc1ccncc1: hydrogenation of the C=C bond | -1.152
CC(=O)OC=C(O)Cc1ccncc1 + Br = CC(=O)OCC(O)(Br)Cc1ccncc1: addition of hydrogen bromide to the C=C bond | -0.767
CC(=O)OC=C(O)Cc1ccncc1 + O = CC(=O)O + OC=C(O)Cc1ccncc1: hydrolysis of the C(=O)-O bond | 0.047
CC(=O)OC=C(O)Cc1ccncc1 + O = CC(=O)OCC(O)(O)Cc1ccncc1: addition of water to the C=C bond | -0.775
CC(=O)OC=C(O)Cc1ccncc1 + O[N+](=O)[O-] = CC(=O)OC=C(O)Cc1ccnc([N+](=O)[O-])c1 + O: nitration of the aromatic ring with nitric acid | -1.259
CC(=O)OC=C(O)Cc1ccncc1 + Br = CC(=O)OC(Br)C(O)Cc1ccncc1: addition of hydrogen bromide to the C=C bond | -0.616
CC(=O)OC=C(O)Cc1ccncc1 + O = CC(=O)OC(O)C(O)Cc1ccncc1: addition of water to the C=C bond | -0.679
CC(=O)OC=C(O)Cc1ccncc1 + C = CC + O=COC=C(O)Cc1ccncc1: exchange of groups with methane | 0.446